# Computed conformers (isolated molecules, atoms numbered as in the SMILES, hydrogens last, machine-learned potential, ±0.1 kcal/mol)

## CN(/C=C\C(N)=O)CBr

| conformer | shape | ΔE (kcal/mol) |
| --- | --- | --- |
| 1 | C1-N2-C3-C4 165°; C3-C4-C5-N6 -157°; C4-C5-N6-H15 173°; C1-N2-C8-Br9 -77° | 0.00 |
| 2 | C1-N2-C3-C4 -25°; C3-C4-C5-N6 160°; C4-C5-N6-H15 -175°; C1-N2-C8-Br9 -74° | 0.70 |
| 3 | C1-N2-C3-C4 152°; C3-C4-C5-N6 -10°; C4-C5-N6-H15 -13°; C1-N2-C8-Br9 64° | 2.52 |

## CC(=O)NCC(=O)/N=C/F

| conformer | shape | ΔE (kcal/mol) |
| --- | --- | --- |
| 1 | C1-C2-N4-C5 -174°; C2-N4-C5-C6 56°; N4-C5-C6-O7 42°; C5-C6-N8-C9 103° | 0.00 |
| 2 | C1-C2-N4-C5 179°; C2-N4-C5-C6 -59°; N4-C5-C6-O7 157°; C5-C6-N8-C9 119° | 0.48 |
| 3 | C1-C2-N4-C5 -180°; C2-N4-C5-C6 178°; N4-C5-C6-O7 0°; C5-C6-N8-C9 180° | 2.18 |
| 4 | C1-C2-N4-C5 0°; C2-N4-C5-C6 180°; N4-C5-C6-O7 0°; C5-C6-N8-C9 179° | 5.72 |